Vibrations (calculated, gas phase, harmonic)

C#CCCO/C=C\[S@@](C)=O, C7H10O2S

Harmonic vibrations (cm^-1): 23, 34, 60, 86, 112, 165, 226, 238, 299, 324, 345, 354, 404, 473, 503, 640, 652, 662, 689, 729, 787, 802, 926, 954, 968, 973, 996, 1062, 1096, 1109, 1132, 1213, 1280, 1315, 1324, 1340, 1370, 1421, 1456, 1470, 1487, 1514, 1678, 2180, 3042, 3043, 3053, 3099, 3140, 3144, 3154, 3156, 3215, 3464
Zero-point energy: 97.8 kcal/mol
Entropy at 298.15 K (vibrations below 60 cm^-1 counted as 60): 455.9 J/(mol K)
Rotational constants (GHz): 3.399, 0.410, 0.397

C#CCCO/C=C\c1ccc(Cl)cc1, C12H11ClO

Harmonic vibrations (cm^-1): 17, 34, 55, 75, 105, 125, 152, 226, 269, 297, 337, 342, 375, 416, 429, 448, 507, 564, 633, 642, 650, 660, 722, 763, 769, 787, 822, 840, 854, 933, 966, 970, 988, 1010, 1034, 1060, 1100, 1121, 1127, 1144, 1203, 1224, 1249, 1288, 1310, 1316, 1336, 1348, 1411, 1432, 1455, 1487, 1517, 1532, 1608, 1642, 1706, 2178, 3043, 3054, 3098, 3135, 3149, 3178, 3187, 3205, 3212, 3239, 3463
Zero-point energy: 122.3 kcal/mol
Entropy at 298.15 K (vibrations below 60 cm^-1 counted as 60): 492.3 J/(mol K)
Rotational constants (GHz): 1.751, 0.195, 0.181